Calculated proton affinities (gas phase, 298.15 K, from a machine-learned potential, ±2 kJ/mol)

CSc1cccc(C(=O)OCF)c1:

ion formed: atom | proton affinity (kJ/mol)
CSc1cccc(C(=[OH+])OCF)c1: O | 826
C[SH+]c1cccc(C(=O)OCF)c1: S | 826

CSc1cccc(C(=O)OCN(C)C)c1:

CSc1cccc(C(=O)OC[NH+](C)C)c1: N | 954
C[SH+]c1cccc(C(=O)OCN(C)C)c1: S | 841

CSc1cccc(C(=O)OCN)c1:

CSc1cccc(C(=O)OC[NH3+])c1: N | 902
CSc1cccc(C(=[OH+])OCN)c1: O | 884
C[SH+]c1cccc(C(=O)OCN)c1: S | 839

CSc1cccc(C(=O)OCNC(C)=O)c1:

CSc1cccc(C(=O)OCNC(C)=[OH+])c1: O | 919
C[SH+]c1cccc(C(=O)OCNC(C)=O)c1: S | 831